Calculated electron affinities of radicals (gas phase, 298.15 K, from a machine-learned potential, ±0.5 kcal/mol):

radical,anion,electron affinity (kcal/mol)
[NH]CC1CCN(C2CC2)C(=O)C1,[NH-]CC1CCN(C2CC2)C(=O)C1,25.8
[NH]C1CCN(Cc2ccccc2)C(=O)C1,[NH-]C1CCN(Cc2ccccc2)C(=O)C1,29.7
[NH]CC1CCN(Br)C(=O)C1,[NH-]CC1CCN(Br)C(=O)C1,30.5
[NH]C1CCN(CO)C(=O)C1,[NH-]C1CCN(CO)C(=O)C1,32.8
NCC1[CH]C(=O)N(C2CC2)CC1,NCC1[CH-]C(=O)N(C2CC2)CC1,34.4
[NH]C1CCN(O)C(=O)C1,[NH-]C1CCN(O)C(=O)C1,34.7
[NH]CC1CCN(C(=O)O)C(=O)C1,[NH-]CC1CCN(C(=O)O)C(=O)C1,36.1
NC1CCN([O])C(=O)C1,NC1CCN([O-])C(=O)C1,36.2
NC1[CH]C(=O)N(Cc2ccccc2)CC1,NC1[CH-]C(=O)N(Cc2ccccc2)CC1,40.5
NCC1[CH]C(=O)N(Br)CC1,NCC1[CH-]C(=O)N(Br)CC1,43.6
NC1[CH]C(=O)N(CO)CC1,NC1[CH-]C(=O)N(CO)CC1,44.8
NC1[CH]C(=O)N(O)CC1,NC1[CH-]C(=O)N(O)CC1,46.7
NC1CCN(C[O])C(=O)C1,NC1CCN(C[O-])C(=O)C1,56.8
NCC1CCN(C([O])=O)C(=O)C1,NCC1CCN(C(=O)[O-])C(=O)C1,82.0